# Conformers (computed, gas phase, atoms numbered as in the SMILES, hydrogens last, machine-learned potential, ±0.4 kJ/mol)

## CC(=O)C[C@H](c1ccccc1)C(F)F

conformer	shape	relative energy (kJ/mol)
1	C1-C2-C4-C5 163°; C2-C4-C5-C6 -72°; C4-C5-C6-C7 -62°; C4-C5-C12-F13 54°	0.00
2	C1-C2-C4-C5 -177°; C2-C4-C5-C6 -167°; C4-C5-C6-C7 -51°; C4-C5-C12-F13 60°	3.83
3	C1-C2-C4-C5 -162°; C2-C4-C5-C6 70°; C4-C5-C6-C7 -80°; C4-C5-C12-F13 -165°	6.60
4	C1-C2-C4-C5 117°; C2-C4-C5-C6 -64°; C4-C5-C6-C7 -63°; C4-C5-C12-F13 179°	6.72

## CC(=O)C[C@H](c1ccccc1)[C@H]1CO1

conformer	shape	relative energy (kJ/mol)
1	C1-C2-C4-C5 163°; C2-C4-C5-C6 -70°; C4-C5-C6-C7 116°; C4-C5-C12-C13 -138°	0.00
2	C1-C2-C4-C5 113°; C2-C4-C5-C6 -59°; C4-C5-C6-C7 100°; C4-C5-C12-C13 -30°	1.40
3	C1-C2-C4-C5 -147°; C2-C4-C5-C6 -169°; C4-C5-C6-C7 -66°; C4-C5-C12-C13 -83°	2.76
4	C1-C2-C4-C5 -48°; C2-C4-C5-C6 -55°; C4-C5-C6-C7 -36°; C4-C5-C12-C13 -141°	3.05
5	C1-C2-C4-C5 -109°; C2-C4-C5-C6 54°; C4-C5-C6-C7 -87°; C4-C5-C12-C13 -145°	5.55

## CC(=O)C[C@H](c1ccccc1)[C@@H]1CO1

conformer	shape	relative energy (kJ/mol)
1	C1-C2-C4-C5 162°; C2-C4-C5-C6 -75°; C4-C5-C6-C7 103°; C4-C5-C12-C13 25°	0.00
2	C1-C2-C4-C5 -146°; C2-C4-C5-C6 -163°; C4-C5-C6-C7 145°; C4-C5-C12-C13 48°	3.12
3	C1-C2-C4-C5 -166°; C2-C4-C5-C6 -160°; C4-C5-C6-C7 147°; C4-C5-C12-C13 -94°	3.22
4	C1-C2-C4-C5 54°; C2-C4-C5-C6 -178°; C4-C5-C6-C7 -66°; C4-C5-C12-C13 20°	3.35
5	C1-C2-C4-C5 109°; C2-C4-C5-C6 -62°; C4-C5-C6-C7 -64°; C4-C5-C12-C13 -91°	4.28

## CC(=O)C[C@H](c1ccccc1)N(C)C

conformer	shape	relative energy (kJ/mol)
1	C1-C2-C4-C5 111°; C2-C4-C5-C6 -56°; C4-C5-C6-C7 100°; C4-C5-N12-C13 -176°	0.00
2	C1-C2-C4-C5 -159°; C2-C4-C5-C6 -151°; C4-C5-C6-C7 102°; C4-C5-N12-C13 -176°	3.54
3	C1-C2-C4-C5 -114°; C2-C4-C5-C6 -172°; C4-C5-C6-C7 -43°; C4-C5-N12-C13 -159°	4.37
4	C1-C2-C4-C5 -49°; C2-C4-C5-C6 -55°; C4-C5-C6-C7 -40°; C4-C5-N12-C13 70°	7.43
5	C1-C2-C4-C5 -100°; C2-C4-C5-C6 62°; C4-C5-C6-C7 -91°; C4-C5-N12-C13 -169°	7.49

## CC(=O)C[C@H](c1ccccc1)c1ccc(Cl)cc1

conformer	shape	relative energy (kJ/mol)
1	C1-C2-C4-C5 -158°; C2-C4-C5-C6 -164°; C4-C5-C6-C7 -23°; C4-C5-C12-C13 80°	0.00
2	C1-C2-C4-C5 128°; C2-C4-C5-C6 -65°; C4-C5-C6-C7 -78°; C4-C5-C12-C13 18°	0.99
3	C1-C2-C4-C5 46°; C2-C4-C5-C6 -178°; C4-C5-C6-C7 -72°; C4-C5-C12-C13 20°	3.37
4	C1-C2-C4-C5 -161°; C2-C4-C5-C6 -170°; C4-C5-C6-C7 -78°; C4-C5-C12-C13 27°	3.63

## CC(=O)C[C@H](c1ccccc1)c1ccc(N)cc1

conformer	shape	relative energy (kJ/mol)
1	C1-C2-C4-C5 -112°; C2-C4-C5-C6 -175°; C4-C5-C6-C7 175°; C4-C5-C12-C13 -99°; C14-C15-N16-H32 -27°	0.00
2	C1-C2-C4-C5 -112°; C2-C4-C5-C6 -173°; C4-C5-C6-C7 -17°; C4-C5-C12-C13 -97°; C14-C15-N16-H32 -155°	0.03
3	C1-C2-C4-C5 112°; C2-C4-C5-C6 -61°; C4-C5-C6-C7 96°; C4-C5-C12-C13 14°; C14-C15-N16-H32 -155°	0.57
4	C1-C2-C4-C5 46°; C2-C4-C5-C6 -178°; C4-C5-C6-C7 -81°; C4-C5-C12-C13 23°; C14-C15-N16-H32 -155°	2.08
5	C1-C2-C4-C5 -45°; C2-C4-C5-C6 -59°; C4-C5-C6-C7 -14°; C4-C5-C12-C13 -90°; C14-C15-N16-H32 156°	3.29